**Proton affinities of O=C1CC(CCl)CO1 (computed, isolated molecules, 298.15 K, ±0.5 kcal/mol)**

ion formed: atom, proton affinity (kcal/mol)
[OH+]=C1CC(CCl)CO1: O, 199.7